Geometry and vibrations (calculated, gas phase, Å, at the energy minimum):

C/N=C(/CN)N(C)C, C5H13N3

Frequencies (harmonic, cm-1): 82, 102, 156, 188, 234, 241, 268, 280, 292, 335, 365, 406, 456, 605, 713, 736, 865, 942, 1016, 1036, 1082, 1084, 1114, 1125, 1151, 1171, 1180, 1222, 1272, 1317, 1369, 1421, 1436, 1443, 1473, 1491, 1499, 1507, 1512, 1513, 1520, 1534, 1658, 1698, 2995, 3009, 3011, 3051, 3077, 3078, 3091, 3098, 3110, 3129, 3165, 3502, 3588
Zero-point energy: 118.7 kcal/mol
Entropy at 298.15 K (vibrations below 60 cm^-1 counted as 60): 397.9 J/(mol K)
Rotational constants (GHz): 2.407, 1.804, 1.290

21
C5H13N3
C 1.263 1.379 1.820
N 0.092 0.528 1.739
C -0.100 -0.177 0.690
C -1.286 -1.109 0.706
N -2.263 -0.651 -0.286
N 0.693 -0.123 -0.470
C 0.634 -1.251 -1.383
C 0.672 1.141 -1.194
H 1.616 1.368 2.849
H 1.003 2.412 1.583
H 2.069 1.061 1.153
H -0.978 -2.119 0.432
H -1.658 -1.135 1.730
H -3.016 -1.320 -0.370
H -2.678 0.215 0.033
H 1.429 -1.128 -2.117
H -0.324 -1.318 -1.908
H 0.821 -2.180 -0.850
H -0.196 1.194 -1.860
H 0.629 1.977 -0.505
H 1.578 1.233 -1.792

C/N=C(\CN)N(C)C, C5H13N3

Frequencies (harmonic, cm-1): 64, 97, 101, 153, 169, 198, 223, 236, 290, 322, 392, 432, 510, 554, 690, 745, 883, 932, 969, 1073, 1082, 1097, 1116, 1125, 1145, 1154, 1176, 1244, 1300, 1362, 1393, 1412, 1444, 1446, 1478, 1489, 1492, 1504, 1508, 1517, 1534, 1536, 1675, 1691, 2986, 3004, 3008, 3066, 3072, 3097, 3098, 3116, 3140, 3144, 3161, 3498, 3575
Zero-point energy: 118.5 kcal/mol
Entropy at 298.15 K (vibrations below 60 cm^-1 counted as 60): 412.0 J/(mol K)
Rotational constants (GHz): 2.330, 1.817, 1.153

21
C5H13N3
C 1.127 -1.848 1.576
N -0.037 -1.225 0.968
C 0.115 -0.187 0.237
C 1.427 0.520 -0.049
N 1.871 0.440 -1.441
N -0.989 0.312 -0.447
C -2.254 -0.343 -0.171
C -1.111 1.747 -0.632
H 0.832 -2.819 1.966
H 1.506 -1.259 2.416
H 1.951 -2.009 0.877
H 1.351 1.569 0.234
H 2.205 0.096 0.578
H 1.103 0.678 -2.056
H 2.102 -0.520 -1.660
H -2.989 0.018 -0.887
H -2.136 -1.416 -0.270
H -2.608 -0.140 0.845
H -1.923 1.936 -1.331
H -0.206 2.174 -1.056
H -1.336 2.274 0.303

CC(=O)CC(=O)Cc1cccs1, C9H10O2S

Frequencies (harmonic, cm-1): 30, 53, 66, 78, 99, 143, 157, 270, 295, 318, 395, 442, 460, 491, 537, 580, 617, 632, 702, 715, 761, 791, 843, 850, 868, 877, 920, 936, 995, 1038, 1060, 1097, 1140, 1175, 1197, 1213, 1259, 1290, 1311, 1348, 1395, 1399, 1440, 1454, 1472, 1482, 1486, 1578, 1771, 1777, 3039, 3050, 3062, 3104, 3112, 3120, 3164, 3208, 3224, 3255
Zero-point energy: 106.7 kcal/mol
Entropy at 298.15 K (vibrations below 60 cm^-1 counted as 60): 463.2 J/(mol K)
Rotational constants (GHz): 1.151, 0.691, 0.521

22
C9H10O2S
C -1.457 2.131 -0.096
C -0.885 1.259 0.985
O -1.578 0.588 1.717
C 0.626 1.270 1.121
C 1.169 0.064 1.858
O 1.884 0.184 2.824
C 0.781 -1.315 1.337
C 0.575 -1.381 -0.142
C -0.607 -1.409 -0.831
C -0.431 -1.399 -2.243
C 0.885 -1.358 -2.602
S 1.910 -1.343 -1.230
H -2.539 2.166 -0.017
H -1.040 3.136 -0.036
H -1.170 1.716 -1.064
H 1.075 1.323 0.127
H 0.919 2.168 1.667
H 1.542 -2.013 1.680
H -0.158 -1.571 1.830
H -1.567 -1.432 -0.336
H -1.240 -1.429 -2.956
H 1.306 -1.357 -3.593

CC(=O)CC=S, C4H6OS

Frequencies (harmonic, cm-1): 40, 59, 117, 218, 329, 405, 463, 581, 727, 841, 878, 936, 1017, 1066, 1158, 1186, 1209, 1314, 1397, 1412, 1446, 1474, 1486, 1778, 3012, 3045, 3098, 3116, 3133, 3167
Zero-point energy: 57.3 kcal/mol
Entropy at 298.15 K (vibrations below 60 cm^-1 counted as 60): 360.0 J/(mol K)
Rotational constants (GHz): 8.221, 1.304, 1.188

12
C4H6OS
C 0.705 1.449 0.918
C -0.037 0.714 -0.166
O -0.662 1.286 -1.030
C 0.056 -0.804 -0.116
C -0.915 -1.480 -1.027
S -1.853 -2.722 -0.604
H 1.731 1.090 0.985
H 0.690 2.515 0.718
H 0.229 1.247 1.878
H -0.057 -1.162 0.907
H 1.075 -1.059 -0.429
H -0.963 -1.074 -2.033

NN[C@H]1CCO[C@@H](NC(=O)c2cnccn2)S1, C9H13N5O2S

Frequencies (harmonic, cm-1): 27, 34, 49, 65, 108, 138, 161, 172, 217, 241, 268, 292, 315, 355, 372, 398, 414, 449, 470, 497, 503, 591, 623, 654, 691, 705, 718, 767, 784, 799, 837, 852, 880, 911, 943, 961, 980, 998, 999, 1024, 1038, 1066, 1068, 1099, 1118, 1145, 1175, 1189, 1192, 1201, 1243, 1257, 1285, 1299, 1315, 1330, 1332, 1365, 1383, 1394, 1421, 1433, 1468, 1497, 1502, 1513, 1540, 1580, 1626, 1694, 1747, 2972, 3028, 3042, 3104, 3123, 3130, 3181, 3198, 3214, 3421, 3508, 3517, 3552
Zero-point energy: 149.8 kcal/mol
Entropy at 298.15 K (vibrations below 60 cm^-1 counted as 60): 521.3 J/(mol K)
Rotational constants (GHz): 0.786, 0.266, 0.229

30
C9H13N5O2S
N 2.263 1.726 -0.720
N 1.380 1.676 0.394
C 1.975 1.169 1.626
C 1.040 1.427 2.801
C -0.265 0.654 2.701
O -0.058 -0.751 2.674
C 0.625 -1.209 1.541
N -0.058 -0.916 0.315
C -0.819 -1.848 -0.303
O -1.024 -2.973 0.118
C -1.404 -1.385 -1.607
C -2.249 -2.231 -2.321
N -2.785 -1.867 -3.485
C -2.461 -0.649 -3.922
C -1.617 0.197 -3.209
N -1.085 -0.167 -2.044
S 2.347 -0.602 1.484
H 3.209 1.936 -0.407
H 2.293 0.795 -1.117
H 1.052 2.622 0.548
H 2.954 1.629 1.821
H 1.556 1.149 3.719
H 0.813 2.495 2.854
H -0.833 0.963 1.820
H -0.876 0.835 3.581
H 0.681 -2.289 1.644
H 0.077 -0.014 -0.126
H -2.482 -3.212 -1.933
H -2.885 -0.337 -4.867
H -1.365 1.180 -3.582

C=C[C@H]1C(=O)OC[C@@H]1N(C)C, C8H13NO2

Frequencies (harmonic, cm-1): 48, 73, 86, 170, 181, 226, 237, 265, 267, 340, 358, 363, 459, 510, 536, 563, 641, 682, 719, 887, 892, 942, 950, 986, 1011, 1065, 1072, 1083, 1096, 1119, 1140, 1155, 1186, 1206, 1226, 1260, 1262, 1285, 1315, 1328, 1359, 1368, 1416, 1447, 1464, 1478, 1496, 1501, 1511, 1519, 1532, 1696, 1851, 2912, 2945, 2950, 3044, 3058, 3089, 3094, 3133, 3140, 3145, 3155, 3156, 3242
Zero-point energy: 128.5 kcal/mol
Entropy at 298.15 K (vibrations below 60 cm^-1 counted as 60): 434.4 J/(mol K)
Rotational constants (GHz): 1.505, 0.969, 0.618

24
C8H13NO2
C -2.987 -0.755 -0.586
C -1.881 -0.132 -0.984
C -0.504 -0.695 -0.846
C 0.067 -1.064 -2.216
O -0.514 -1.542 -3.142
O 1.387 -0.766 -2.260
C 1.827 -0.256 -0.998
C 0.572 0.225 -0.266
N 0.737 0.130 1.173
C -0.467 0.537 1.881
C 1.851 0.960 1.608
H -3.962 -0.316 -0.738
H -2.944 -1.724 -0.107
H -1.953 0.833 -1.475
H -0.529 -1.620 -0.260
H 2.549 0.529 -1.202
H 2.302 -1.059 -0.432
H 0.351 1.263 -0.573
H -0.286 0.466 2.952
H -1.298 -0.114 1.627
H -0.757 1.573 1.646
H 1.963 0.870 2.686
H 1.697 2.023 1.365
H 2.780 0.632 1.146